Conformers (computed, isolated molecules, atoms numbered as in the SMILES, hydrogens last, ±0.004 eV)

**Clc1ccc(CO/C=C/c2ccncc2)cc1**

| conformer | shape | relative energy (eV) |
| --- | --- | --- |
| 1 | C4-C5-C6-O7 32°; C5-C6-O7-C8 73°; C6-O7-C8-C9 -4°; C8-C9-C10-C11 158° | 0.000 |
| 2 | C4-C5-C6-O7 154°; C5-C6-O7-C8 -75°; C6-O7-C8-C9 4°; C8-C9-C10-C11 -169° | 0.001 |
| 3 | C4-C5-C6-O7 -147°; C5-C6-O7-C8 71°; C6-O7-C8-C9 0°; C8-C9-C10-C11 21° | 0.011 |
| 4 | C4-C5-C6-O7 93°; C5-C6-O7-C8 179°; C6-O7-C8-C9 0°; C8-C9-C10-C11 -16° | 0.014 |
| 5 | C4-C5-C6-O7 35°; C5-C6-O7-C8 67°; C6-O7-C8-C9 179°; C8-C9-C10-C11 161° | 0.053 |

**Clc1ccc(CO/C=C\c2ccncc2)cc1**

| conformer | shape | relative energy (eV) |
| --- | --- | --- |
| 1 | C4-C5-C6-O7 25°; C5-C6-O7-C8 72°; C6-O7-C8-C9 -162°; C8-C9-C10-C11 173° | 0.000 |
| 2 | C4-C5-C6-O7 -36°; C5-C6-O7-C8 -70°; C6-O7-C8-C9 161°; C8-C9-C10-C11 -172° | 0.002 |
| 3 | C4-C5-C6-O7 -150°; C5-C6-O7-C8 71°; C6-O7-C8-C9 -157°; C8-C9-C10-C11 169° | 0.002 |
| 4 | C4-C5-C6-O7 43°; C5-C6-O7-C8 67°; C6-O7-C8-C9 -176°; C8-C9-C10-C11 -2° | 0.005 |

**O=C1N[C@@H](c2ccc(Cl)cc2)[C@@H]1C1CC1**

| conformer | shape | relative energy (eV) |
| --- | --- | --- |
| 1 | N3-C4-C5-C6 34°; C4-C12-C13-C14 -71° | 0.000 |
| 2 | N3-C4-C5-C6 -159°; C4-C12-C13-C14 162° | 0.032 |
| 3 | N3-C4-C5-C6 -149°; C4-C12-C13-C14 163° | 0.033 |
| 4 | N3-C4-C5-C6 -146°; C4-C12-C13-C14 -31° | 0.062 |

**O=C1N[C@@H](c2ccc(Cl)cc2)[C@H]1C1CC1**

| conformer | shape | relative energy (eV) |
| --- | --- | --- |
| 1 | N3-C4-C5-C6 -165°; C4-C12-C13-C14 148° | 0.000 |
| 2 | N3-C4-C5-C6 17°; C4-C12-C13-C14 -93° | 0.025 |

**CN[C@@]12CC[C@@](OC)([N+](=O)[O-])[C@@H]1C[C@H](/C=N/c1ccccn1)CS2**

| conformer | shape | relative energy (eV) |
| --- | --- | --- |
| 1 | C1-N2-C3-C4 68°; C5-C6-O7-C8 61°; C5-C6-N9-O10 160°; C13-C14-C15-N16 -10°; C15-N16-C17-C18 -153°; N2 on C3 equatorial; C4 on C3 axial; C6 on C12 equatorial; C15 on C14 equatorial | 0.000 |
| 2 | C1-N2-C3-C4 177°; C5-C6-O7-C8 61°; C5-C6-N9-O10 -26°; C13-C14-C15-N16 -133°; C15-N16-C17-C18 155° | 0.076 |
| 3 | C1-N2-C3-C4 62°; C5-C6-O7-C8 57°; C5-C6-N9-O10 -178°; C13-C14-C15-N16 130°; C15-N16-C17-C18 158° | 0.087 |
| 4 | C1-N2-C3-C4 62°; C5-C6-O7-C8 51°; C5-C6-N9-O10 -144°; C13-C14-C15-N16 120°; C15-N16-C17-C18 155° | 0.089 |
| 5 | C1-N2-C3-C4 -163°; C5-C6-O7-C8 61°; C5-C6-N9-O10 179°; C13-C14-C15-N16 -10°; C15-N16-C17-C18 -156°; N2 on C3 equatorial; C4 on C3 axial; C6 on C12 equatorial; C15 on C14 equatorial | 0.112 |

**CN[C@@]12CC[C@@](OC)([N+](=O)[O-])[C@@H]1C[C@H](/C=N\c1ccccn1)CS2**

| conformer | shape | relative energy (eV) |
| --- | --- | --- |
| 1 | C1-N2-C3-C4 179°; C5-C6-O7-C8 174°; C5-C6-N9-O10 -34°; C13-C14-C15-N16 136°; C15-N16-C17-C18 -129°; N2 on C3 equatorial; C4 on C3 axial; C6 on C12 equatorial; C15 on C14 equatorial | 0.000 |
| 2 | C1-N2-C3-C4 63°; C5-C6-O7-C8 51°; C5-C6-N9-O10 39°; C13-C14-C15-N16 97°; C15-N16-C17-C18 132°; N2 on C3 axial; C4 on C3 equatorial; C6 on C12 axial; C15 on C14 axial | 0.009 |
| 3 | C1-N2-C3-C4 69°; C5-C6-O7-C8 173°; C5-C6-N9-O10 149°; C13-C14-C15-N16 136°; C15-N16-C17-C18 -129°; N2 on C3 equatorial; C4 on C3 axial; C6 on C12 equatorial; C15 on C14 equatorial | 0.016 |
| 4 | C1-N2-C3-C4 52°; C5-C6-O7-C8 172°; C5-C6-N9-O10 -68°; C13-C14-C15-N16 101°; C15-N16-C17-C18 130°; hydrogen bond N2-H···O11 2.24 Å | 0.060 |
| 5 | C1-N2-C3-C4 66°; C5-C6-O7-C8 62°; C5-C6-N9-O10 159°; C13-C14-C15-N16 152°; C15-N16-C17-C18 119°; N2 on C3 equatorial; C4 on C3 axial; C6 on C12 equatorial; C15 on C14 equatorial | 0.074 |